Computed positions (Å), relaxed positions (Å), forces (eV/Å, ±0.009) and work on the way back, half of force times distance (eV), distorted molecules. Atoms in the order of the SMILES, hydrogens last

**N#CC/C=C/OC[C@@H]1CO1**

atom x y z x0 y0 z0 Fx Fy Fz work
N1 1.430 -1.959 -3.950 1.430 -1.959 -3.950 -0.020 -0.022 -0.039 0.000
C2 1.888 -1.456 -3.016 1.888 -1.456 -3.016 0.026 0.025 0.052 0.000
C3 2.446 -0.819 -1.824 2.446 -0.819 -1.824 0.041 0.041 0.115 0.000
C4 1.406 -0.448 -0.799 1.406 -0.448 -0.799 0.855 -0.098 -0.425 0.000
C5 0.106 -0.709 -0.954 0.106 -0.709 -0.954 6.889 -1.849 -5.595 0.000
O6 -0.772 -0.449 -0.194 -0.892 -0.414 -0.091 -8.549 2.992 8.329 0.994
C7 -0.509 0.232 1.111 -0.509 0.232 1.111 0.752 -0.457 -1.169 0.000
C8 -1.750 0.445 1.918 -1.750 0.445 1.918 -0.365 -0.309 -0.516 0.000
C9 -2.460 1.719 1.866 -2.460 1.719 1.866 -0.062 -0.021 0.020 0.000
O10 -1.605 1.395 2.970 -1.605 1.395 2.970 0.165 -0.067 -0.163 0.000
H11 2.994 0.067 -2.147 2.994 0.067 -2.147 0.037 -0.007 -0.059 0.000
H12 3.181 -1.501 -1.395 3.181 -1.501 -1.395 0.022 -0.015 -0.052 0.000
H13 1.784 0.048 0.082 1.784 0.048 0.082 -0.024 -0.006 -0.008 0.000
H14 -0.280 -1.205 -1.833 -0.280 -1.205 -1.833 0.309 -0.153 -0.392 0.000
H15 0.202 -0.392 1.660 0.202 -0.392 1.660 -0.058 0.015 -0.099 0.000
H16 -0.037 1.195 0.899 -0.037 1.195 0.899 -0.031 -0.097 -0.036 0.000
H17 -2.302 -0.449 2.184 -2.302 -0.449 2.184 -0.012 0.013 0.037 0.000
H18 -2.087 2.499 1.215 -2.087 2.499 1.215 0.015 0.015 -0.002 0.000
H19 -3.514 1.751 2.103 -3.514 1.751 2.103 0.010 -0.001 0.005 0.000

Sum of the work: 0.994 eV. Energy above the relaxed shape: 0.864 eV

**C=CC(=O)/C=C\C(O)O**

atom x y z x0 y0 z0 Fx Fy Fz work
C1 -2.278 2.243 0.454 -2.250 2.190 0.436 5.217 -7.040 -0.622 0.265
C2 -1.903 1.033 1.105 -1.924 1.055 1.061 -0.761 3.273 -2.112 0.090
C3 -0.863 0.047 0.607 -0.916 0.085 0.582 -2.340 3.975 -2.710 0.171
O4 -0.582 -0.847 1.301 -0.603 -0.849 1.314 1.401 -3.824 2.963 0.008
C5 -0.318 0.209 -0.775 -0.319 0.259 -0.760 -2.583 1.481 1.320 0.048
C6 0.809 -0.297 -1.134 0.860 -0.267 -1.117 4.695 -0.983 0.013 0.105
C7 1.800 -1.100 -0.170 1.759 -1.083 -0.228 -1.190 0.943 -2.931 0.117
O8 1.288 -2.385 -0.077 1.289 -2.400 -0.075 -1.245 -0.406 1.622 0.004
O9 3.044 -1.186 -0.875 2.998 -1.138 -0.867 -1.213 0.202 1.256 0.038
H10 -2.913 2.867 0.821 -2.981 2.863 0.859 -3.950 3.566 2.385 0.172
H11 -1.788 2.503 -0.462 -1.794 2.484 -0.497 0.096 0.135 -0.308 0.004
H12 -2.402 0.805 2.032 -2.378 0.787 2.006 0.146 -0.300 0.213 0.002
H13 -0.860 0.869 -1.431 -0.875 0.836 -1.483 -0.171 -0.112 -0.205 0.008
H14 1.260 -0.050 -2.103 1.230 -0.115 -2.123 -0.314 -0.363 0.255 0.014
H15 1.860 -0.585 0.793 1.845 -0.613 0.757 0.326 -0.170 0.000 0.000
H16 0.466 -2.276 0.496 0.527 -2.323 0.516 1.435 -0.264 -0.932 0.041
H17 3.517 -1.818 -0.329 3.535 -1.769 -0.383 0.450 -0.112 -0.207 0.007

Sum of the work: 1.096 eV. Energy above the relaxed shape: 1.071 eV